Calculated tautomeric equilibria (gas phase, 298.15 K, ±1.7 kJ/mol)

tautomer A: tautomer B | ΔH (A to B) (kJ/mol) | ΔG (A to B) (kJ/mol)
C=CCC(=O)CC(=O)S: C=CC=C(O)CC(=O)S | 21 | 22
C=CCC(=O)CC(=O)S: C=CCC(=O)CC(O)=S | 19 | 21
C=CCC(=O)CC(=O)S: CC=CC(O)=CC(=O)S | -38 | -34
C=CCC(=O)CC(=O)[SiH3]: CC=CC(O)=CC(=O)[SiH3] | -40 | -38
C=CCC(=O)CC(=O)[SiH3]: C=CC=C(O)C=C(O)[SiH3] | 16 | 18
C=CCC(=O)CC(=O)[SiH3]: C=CCC(O)=CC(=O)[SiH3] | -16 | -15
C=CCC(=O)CC(=O)[SiH3]: C=CCC(=O)C=C(O)[SiH3] | -25 | -23
C=CCC(=O)CC(=O)[Si](C)(C)C: CC=CC(=O)CC(=O)[Si](C)(C)C | -16 | -17
C=CCC(=O)CC(=O)[Si](C)(C)C: C=CCC(O)=CC(=O)[Si](C)(C)C | -12 | -9
C=CCC(=O)CC(=O)[Si](C)(C)C: CC=CC(O)=CC(=O)[Si](C)(C)C | -37 | -34
C=CCC(=O)CC(=O)[Si](C)(C)C: CC=CC(=O)C=C(O)[Si](C)(C)C | -44 | -41
CC#CC(=O)CC(=O)NC(C)=O: C=C(O)NC(O)=CC(=O)C#CC | 100 | 104
CC#CC(=O)CC(=O)NC(C)=O: CC#CC(=O)C=C(O)NC(C)=O | 1 | 4
CC#CC(=O)CC(=O)NC(C)=O: CC#CC(=O)C=C(O)N=C(C)O | 56 | 59
CC#CC(=O)CC(=O)NC(C)=O: C=C(O)N=C(O)CC(=O)C#CC | 127 | 130
CC#CC(=O)CC(=O)O: CC#CC(O)=CC(=O)O | -13 | -9
CC#CC(=O)CC(=O)O: CC#CC(=O)C=C(O)O | 17 | 22
CC(=O)C(=O)CC(=O)N(C)C: CC(=O)C(=O)C=C(O)N(C)C | 2 | 6
CC(=O)C(=O)CC(=O)N(C)C: C=C(O)C(=O)CC(=O)N(C)C | 23 | 30
CC(=O)C(=O)CC(=O)N(C)C: C=C(O)C(=O)C=C(O)N(C)C | 31 | 38
CC(=O)C(=O)CC(=O)N(C)C: CC(=O)C(O)=CC(=O)N(C)C | -13 | -9
CC(=O)C(=O)CC(N)=O: C=C(O)C(=O)CC(=N)O | 73 | 79
CC(=O)C(=O)CC(N)=O: CC(=O)C(=O)CC(=N)O | 56 | 57
CC(=O)C(=O)CC(N)=O: C=C(O)C(=O)C=C(N)O | 30 | 38
CC(=O)C(=O)CC(N)=O: CC(=O)C(O)=CC(=N)O | 49 | 55
CC(=O)CC(=O)Br: C=C(O)C=C(O)Br | 96 | 102
CC(=O)CC(=O)Br: C=C(O)CC(=O)Br | 44 | 47
CC(=O)CC(=O)Br: CC(=O)C=C(O)Br | 17 | 22
CC(=O)CC(=O)Br: CC(O)=CC(=O)Br | -14 | -9